**Conformers (calculated, isolated molecules, atoms numbered as in the SMILES, hydrogens last, ±0.1 kcal/mol)**

CC#CC[C@H](CN)[S@](C)=O:

conformer: shape | relative energy (kcal/mol)
- 1: C3-C4-C5-C6 -71°; C4-C5-C6-N7 -65°; C5-C6-N7-H19 -87°; C4-C5-S8-C9 -90° | 0.00
- 2: C3-C4-C5-C6 -172°; C4-C5-C6-N7 179°; C5-C6-N7-H19 -161°; C4-C5-S8-C9 -140°; hydrogen bond N7-H···O10 2.24 Å | 0.05
- 3: C3-C4-C5-C6 -55°; C4-C5-C6-N7 -48°; C5-C6-N7-H19 -52°; C4-C5-S8-C9 -166°; hydrogen bond N7-H···O10 2.23 Å | 0.43
- 4: C3-C4-C5-C6 -60°; C4-C5-C6-N7 -44°; C5-C6-N7-H19 75°; C4-C5-S8-C9 57° | 0.68
- 5: C3-C4-C5-C6 -151°; C4-C5-C6-N7 -55°; C5-C6-N7-H19 166°; C4-C5-S8-C9 -79° | 0.84

O=C[C@H](CCc1ccccc1)C(=O)NCCl:

- 1: O1-C2-C3-C4 -34°; C2-C3-C4-C5 177°; C3-C4-C5-C6 -54°; C4-C5-C6-C7 -47°; C2-C3-C12-O13 43° | 0.00
- 2: O1-C2-C3-C4 -177°; C2-C3-C4-C5 164°; C3-C4-C5-C6 -58°; C4-C5-C6-C7 -74°; C2-C3-C12-O13 125°; hydrogen bond N14-H···O1 2.10 Å | 0.28
- 3: O1-C2-C3-C4 66°; C2-C3-C4-C5 81°; C3-C4-C5-C6 -54°; C4-C5-C6-C7 108°; C2-C3-C12-O13 -144°; hydrogen bond N14-H···O1 2.03 Å | 0.85
- 4: O1-C2-C3-C4 -95°; C2-C3-C4-C5 72°; C3-C4-C5-C6 63°; C4-C5-C6-C7 -102°; C2-C3-C12-O13 40° | 1.07
- 5: O1-C2-C3-C4 -136°; C2-C3-C4-C5 66°; C3-C4-C5-C6 61°; C4-C5-C6-C7 75°; C2-C3-C12-O13 100° | 2.57

C#C[C@H](C)OC(=O)c1cc(C=O)nnn1:

- 1: C2-C3-O5-C6 -79°; C3-O5-C6-O7 -2°; O5-C6-C8-C9 177°; C9-C10-C11-O12 -1° | 0.00
- 2: C2-C3-O5-C6 -154°; C3-O5-C6-O7 0°; O5-C6-C8-C9 -178°; C9-C10-C11-O12 0° | 0.35
- 3: C2-C3-O5-C6 -122°; C3-O5-C6-O7 0°; O5-C6-C8-C9 -175°; C9-C10-C11-O12 0° | 0.81
- 4: C2-C3-O5-C6 -154°; C3-O5-C6-O7 0°; O5-C6-C8-C9 -3°; C9-C10-C11-O12 0° | 1.11
- 5: C2-C3-O5-C6 61°; C3-O5-C6-O7 2°; O5-C6-C8-C9 -180°; C9-C10-C11-O12 1° | 2.01

O=C(Nc1cccnc1)N[C@]12CCCCN[C@H]1NCC2:

- 1: O1-C2-N3-C4 -2°; C2-N3-C4-C5 15°; O1-C2-N10-C11 -9°; C2-N10-C11-C12 -62° | 0.00
- 2: O1-C2-N3-C4 180°; C2-N3-C4-C5 -48°; O1-C2-N10-C11 9°; C2-N10-C11-C12 -68° | 1.62
- 3: O1-C2-N3-C4 -1°; C2-N3-C4-C5 1°; O1-C2-N10-C11 -11°; C2-N10-C11-C12 -55° | 1.69
- 4: O1-C2-N3-C4 2°; C2-N3-C4-C5 167°; O1-C2-N10-C11 11°; C2-N10-C11-C12 -68° | 1.82
- 5: O1-C2-N3-C4 4°; C2-N3-C4-C5 -15°; O1-C2-N10-C11 12°; C2-N10-C11-C12 62° | 2.74

CC(=O)O[C@H]1CN1c1ccc(Cl)cc1:

- 1: C1-C2-O4-C5 176°; C2-O4-C5-C6 -156°; C6-N7-C8-C9 53° | 0.00
- 2: C1-C2-O4-C5 -180°; C2-O4-C5-C6 94°; C6-N7-C8-C9 -132° | 2.45
- 3: C1-C2-O4-C5 180°; C2-O4-C5-C6 93°; C6-N7-C8-C9 -46° | 4.20

COC(=O)CC(=O)CCC#N:

- 1: C1-O2-C3-O4 0°; O2-C3-C5-C6 -171°; C3-C5-C6-O7 104°; C5-C6-C8-C9 173°; C6-C8-C9-C10 177° | 0.00
- 2: C1-O2-C3-O4 0°; O2-C3-C5-C6 -174°; C3-C5-C6-O7 107°; C5-C6-C8-C9 170°; C6-C8-C9-C10 178° | 0.03
- 3: C1-O2-C3-O4 -4°; O2-C3-C5-C6 -91°; C3-C5-C6-O7 117°; C5-C6-C8-C9 137°; C6-C8-C9-C10 -67° | 0.23
- 4: C1-O2-C3-O4 0°; O2-C3-C5-C6 170°; C3-C5-C6-O7 -116°; C5-C6-C8-C9 166°; C6-C8-C9-C10 -71° | 0.58
- 5: C1-O2-C3-O4 -1°; O2-C3-C5-C6 176°; C3-C5-C6-O7 122°; C5-C6-C8-C9 -161°; C6-C8-C9-C10 70° | 0.59